Vibrations (computed, gas phase, harmonic)

O=[N+]([O-])c1ccc(C(=S)CCCl)cc1, C9H8ClNO2S

Frequencies (harmonic, cm-1): 28, 42, 63, 67, 86, 148, 202, 220, 267, 280, 364, 390, 417, 428, 490, 533, 552, 630, 648, 688, 702, 725, 769, 850, 860, 875, 895, 956, 966, 992, 1001, 1032, 1071, 1124, 1133, 1154, 1203, 1222, 1228, 1293, 1324, 1337, 1346, 1377, 1385, 1435, 1483, 1485, 1528, 1584, 1640, 1648, 3052, 3099, 3116, 3167, 3208, 3211, 3236, 3237
Zero-point energy: 4.308 eV
Entropy at 298.15 K (vibrations below 60 cm^-1 counted as 60): 483.6 J/(mol K)
Rotational constants (GHz): 1.060, 0.265, 0.223

CC(=O)C[N@]1C[C@H]1c1ccc(F)cc1, C11H12FNO

Frequencies (harmonic, cm-1): 29, 34, 45, 89, 104, 149, 179, 197, 259, 354, 370, 412, 422, 425, 471, 498, 535, 548, 585, 644, 727, 730, 796, 830, 832, 846, 862, 896, 918, 956, 979, 983, 1015, 1034, 1051, 1099, 1105, 1118, 1120, 1172, 1181, 1238, 1247, 1264, 1272, 1280, 1318, 1327, 1360, 1398, 1420, 1459, 1464, 1470, 1478, 1511, 1556, 1644, 1662, 1776, 3000, 3050, 3064, 3108, 3120, 3125, 3168, 3180, 3196, 3208, 3216, 3218
Zero-point energy: 5.666 eV
Entropy at 298.15 K (vibrations below 60 cm^-1 counted as 60): 478.4 J/(mol K)
Rotational constants (GHz): 2.244, 0.263, 0.246

CS(=O)(=O)NC(=O)NF, C2H5FN2O3S

Frequencies (harmonic, cm-1): 55, 93, 145, 172, 219, 226, 306, 318, 382, 447, 477, 522, 542, 585, 689, 770, 832, 893, 990, 996, 1016, 1055, 1198, 1271, 1362, 1409, 1426, 1460, 1472, 1494, 1802, 3067, 3174, 3187, 3537, 3613
Zero-point energy: 2.554 eV
Entropy at 298.15 K (vibrations below 60 cm^-1 counted as 60): 401.3 J/(mol K)
Rotational constants (GHz): 2.584, 0.946, 0.815

O[C@H]1CC[C@@H](CF)C1, C6H11FO

Frequencies (harmonic, cm-1): 103, 127, 196, 248, 334, 390, 405, 411, 590, 608, 744, 793, 840, 858, 906, 945, 968, 1008, 1016, 1048, 1069, 1103, 1151, 1175, 1195, 1236, 1262, 1277, 1319, 1326, 1339, 1344, 1361, 1388, 1417, 1448, 1481, 1492, 1511, 1519, 3041, 3048, 3059, 3060, 3066, 3096, 3109, 3113, 3120, 3122, 3800
Zero-point energy: 4.562 eV
Entropy at 298.15 K (vibrations below 60 cm^-1 counted as 60): 358.3 J/(mol K)
Rotational constants (GHz): 2.929, 1.825, 1.540